A relaxed molecule, calculated positions (Å). Atoms in the order of the SMILES, hydrogens last

C1: at (-0.329, -2.817, -2.909)
C2: at (0.183, -2.529, -1.711)
C3: at (1.167, -3.392, -0.972)
C4: at (1.549, -4.685, -1.672)
C5: at (-0.252, -1.288, -0.996)
O6: at (0.904, -0.523, -0.670)
C7: at (0.692, 0.604, 0.043)
C8: at (-0.483, 1.108, 0.443)
C9: at (-0.603, 2.346, 1.222)
C10: at (-1.789, 3.083, 1.157)
C11: at (-1.947, 4.273, 1.856)
C12: at (-0.898, 4.723, 2.634)
F13: at (-1.038, 5.873, 3.317)
C14: at (0.287, 4.020, 2.743)
C15: at (0.425, 2.829, 2.041)
H16: at (-0.074, -3.725, -3.436)
H17: at (-1.025, -2.145, -3.389)
H18: at (0.748, -3.614, 0.015)
H19: at (2.059, -2.793, -0.781)
H20: at (2.268, -5.242, -1.074)
H21: at (0.680, -5.322, -1.833)
H22: at (2.006, -4.486, -2.642)
H23: at (-0.925, -0.695, -1.618)
H24: at (-0.772, -1.546, -0.065)
H25: at (1.630, 1.096, 0.261)
H26: at (-1.411, 0.627, 0.163)
H27: at (-2.601, 2.722, 0.539)
H28: at (-2.861, 4.845, 1.804)
H29: at (1.075, 4.393, 3.379)
H30: at (1.338, 2.261, 2.153)

Bonds of each atom but hydrogen, with their lengths:
C1: C2 1.334, H16 1.080, H17 1.080
C2: C1 1.334, C3 1.503, C5 1.497
C3: C2 1.503, C4 1.519, H18 1.095, H19 1.091
C4: C3 1.519, H20 1.088, H21 1.089, H22 1.091
C5: C2 1.497, O6 1.424, H23 1.092, H24 1.097
O6: C5 1.424, C7 1.350
C7: O6 1.350, C8 1.340, H25 1.081
C8: C7 1.340, C9 1.468, H26 1.082
C9: C8 1.468, C10 1.398, C15 1.400
C10: C9 1.398, C11 1.389, H27 1.082
C11: C10 1.389, C12 1.381, H28 1.079
C12: C11 1.381, F13 1.345, C14 1.382
F13: C12 1.345
C14: C12 1.382, C15 1.389, H29 1.079
C15: C9 1.400, C14 1.389, H30 1.081

Double bonds: C1=C2, C7=C8
Aromatic bonds: C9:C10, C9:C15, C10:C11, C11:C12, C12:C14, C14:C15

SMILES: C=C(CC)CO/C=C/c1ccc(F)cc1